Conformers, calculated (isolated molecules, atoms numbered as in the SMILES, hydrogens last, from a machine-learned potential, ±0.004 eV):

C#Cc1cnc(/N=N/[C@@]2(C(C)(C)C)C[C@@H](N)C[C@@H]2F)cc1NO:

| conformer | shape | relative energy (eV) |
| --- | --- | --- |
| 1 | N5-C6-N7-N8 155°; N7-N8-C9-C10 -134°; N8-C9-C10-C11 -68°; C14-C15-N16-H38 49°; C20-C21-N22-O23 26° | 0.000 |
| 2 | N5-C6-N7-N8 152°; N7-N8-C9-C10 -136°; N8-C9-C10-C11 52°; C14-C15-N16-H38 -180°; C20-C21-N22-O23 -26° | 0.012 |
| 3 | N5-C6-N7-N8 -39°; N7-N8-C9-C10 -133°; N8-C9-C10-C11 -67°; C14-C15-N16-H38 44°; C20-C21-N22-O23 -26° | 0.068 |
| 4 | N5-C6-N7-N8 -43°; N7-N8-C9-C10 99°; N8-C9-C10-C11 -80°; C14-C15-N16-H38 53°; C20-C21-N22-O23 -26° | 0.080 |
| 5 | N5-C6-N7-N8 153°; N7-N8-C9-C10 117°; N8-C9-C10-C11 46°; C14-C15-N16-H38 -64°; C20-C21-N22-O23 26° | 0.129 |

C#Cc1cnc(/N=N/[C@@]2(C(C)(C)C)C[C@@H](N)C[C@H]2F)cc1NO:

| conformer | shape | relative energy (eV) |
| --- | --- | --- |
| 1 | N5-C6-N7-N8 -161°; N7-N8-C9-C10 -148°; N8-C9-C10-C11 64°; C14-C15-N16-H38 179°; C20-C21-N22-O23 27° | 0.000 |
| 2 | N5-C6-N7-N8 170°; N7-N8-C9-C10 -159°; N8-C9-C10-C11 179°; C14-C15-N16-H38 -179°; C20-C21-N22-O23 26° | 0.027 |
| 3 | N5-C6-N7-N8 155°; N7-N8-C9-C10 -147°; N8-C9-C10-C11 67°; C14-C15-N16-H38 -61°; C20-C21-N22-O23 26° | 0.072 |
| 4 | N5-C6-N7-N8 -144°; N7-N8-C9-C10 -124°; N8-C9-C10-C11 -169°; C14-C15-N16-H38 169°; C20-C21-N22-O23 -26° | 0.090 |
| 5 | N5-C6-N7-N8 -33°; N7-N8-C9-C10 -150°; N8-C9-C10-C11 -51°; C14-C15-N16-H38 162°; C20-C21-N22-O23 -27° | 0.104 |

C#Cc1cnc(/N=N/c2cnon2)c(C#N)n1:

| conformer | shape | relative energy (eV) |
| --- | --- | --- |
| 1 | N5-C6-N7-N8 -19°; N7-N8-C9-C10 1° | 0.000 |
| 2 | N5-C6-N7-N8 -30°; N7-N8-C9-C10 158° | 0.151 |